# Computed conformers (gas phase, atoms numbered as in the SMILES, hydrogens last, ±0.004 eV)

## OCc1nc2ccccc2[nH]1

| conformer | shape | relative energy (eV) |
| --- | --- | --- |
| 1 | H12-O1-C2-C3 73°; O1-C2-C3-N4 -149° | 0.000 |
| 2 | H12-O1-C2-C3 -178°; O1-C2-C3-N4 -179° | 0.007 |

19
OCc1nc2ccccc2[nH]1 conformer 1, 0.000 eV
O -2.16 2.05 2.22
C -2.23 0.66 1.97
C -1.21 0.23 0.96
N -1.35 -0.76 0.12
C -0.13 -0.81 -0.56
C 0.29 -1.68 -1.57
C 1.56 -1.50 -2.08
C 2.41 -0.48 -1.61
C 2.00 0.39 -0.61
C 0.73 0.20 -0.09
N 0.01 0.85 0.89
H -2.53 2.51 1.46
H -2.03 0.18 2.92
H -3.21 0.34 1.63
H -0.37 -2.46 -1.93
H 1.91 -2.15 -2.87
H 3.39 -0.37 -2.04
H 2.66 1.17 -0.24
H 0.27 1.65 1.42

19
OCc1nc2ccccc2[nH]1 conformer 2, 0.007 eV
O 1.16 0.26 -3.36
C 0.45 1.28 -2.67
C 0.15 0.76 -1.30
N -0.50 1.41 -0.38
C -0.52 0.55 0.70
C -1.09 0.71 1.96
C -0.96 -0.33 2.87
C -0.29 -1.51 2.54
C 0.28 -1.70 1.29
C 0.15 -0.65 0.39
N 0.58 -0.47 -0.91
H 1.39 0.59 -4.24
H -0.49 1.51 -3.17
H 1.03 2.19 -2.59
H -1.61 1.63 2.21
H -1.39 -0.23 3.86
H -0.21 -2.30 3.28
H 0.80 -2.61 1.04
H 1.09 -1.11 -1.50

## Oc1ccc2nc(Cc3ccccc3)[nH]c2c1

| conformer | shape | relative energy (eV) |
| --- | --- | --- |
| 1 | H18-O1-C2-C3 1°; N6-C7-C8-C9 -141°; C7-C8-C9-C10 -106° | 0.000 |
| 2 | H18-O1-C2-C3 0°; N6-C7-C8-C9 155°; C7-C8-C9-C10 -74° | 0.002 |
| 3 | H18-O1-C2-C3 0°; N6-C7-C8-C9 -132°; C7-C8-C9-C10 -120° | 0.003 |
| 4 | H18-O1-C2-C3 180°; N6-C7-C8-C9 -157°; C7-C8-C9-C10 -102° | 0.020 |
| 5 | H18-O1-C2-C3 -180°; N6-C7-C8-C9 129°; C7-C8-C9-C10 -55° | 0.023 |

## Oc1ccc2nc(Cl)[nH]c2c1

| conformer | shape | relative energy (eV) |
| --- | --- | --- |
| 1 | H12-O1-C2-C3 0° | 0.000 |
| 2 | H12-O1-C2-C3 179° | 0.021 |

16
Oc1ccc2nc(Cl)[nH]c2c1 conformer 1, 0.000 eV
O 2.92 1.12 0.08
C 1.67 0.63 -0.14
C 1.22 0.35 -1.44
C -0.05 -0.15 -1.67
C -0.87 -0.38 -0.57
N -2.18 -0.87 -0.52
C -2.45 -0.87 0.75
Cl -3.92 -1.38 1.44
N -1.44 -0.43 1.56
C -0.40 -0.10 0.72
C 0.87 0.41 0.97
H 3.37 1.22 -0.76
H 1.88 0.54 -2.28
H -0.40 -0.36 -2.67
H -1.48 -0.36 2.56
H 1.25 0.62 1.96

16
Oc1ccc2nc(Cl)[nH]c2c1 conformer 2, 0.021 eV
O 1.81 -0.86 2.45
C 1.12 -0.35 1.38
C 1.51 0.92 0.94
C 0.88 1.53 -0.12
C -0.17 0.85 -0.75
N -0.96 1.24 -1.82
C -1.77 0.25 -1.99
Cl -2.99 0.14 -3.17
N -1.58 -0.79 -1.12
C -0.54 -0.42 -0.29
C 0.08 -1.05 0.78
H 1.46 -1.72 2.67
H 2.32 1.41 1.46
H 1.18 2.51 -0.46
H -2.12 -1.64 -1.09
H -0.21 -2.03 1.12

## Oc1ccc2nc(F)[nH]c2c1

| conformer | shape | relative energy (eV) |
| --- | --- | --- |
| 1 | H12-O1-C2-C3 -1° | 0.000 |
| 2 | H12-O1-C2-C3 180° | 0.025 |

16
Oc1ccc2nc(F)[nH]c2c1 conformer 1, 0.000 eV
O 3.10 0.17 0.14
C 1.76 0.18 -0.09
C 1.22 0.72 -1.27
C -0.15 0.73 -1.49
C -0.98 0.18 -0.52
N -2.37 0.06 -0.49
C -2.59 -0.51 0.63
F -3.77 -0.84 1.10
N -1.50 -0.80 1.39
C -0.41 -0.35 0.65
C 0.95 -0.37 0.90
H 3.55 0.57 -0.61
H 1.89 1.13 -2.01
H -0.57 1.14 -2.40
H -1.50 -1.25 2.29
H 1.39 -0.78 1.79

16
Oc1ccc2nc(F)[nH]c2c1 conformer 2, 0.025 eV
O 2.34 0.02 2.09
C 1.22 0.03 1.30
C -0.00 0.15 1.98
C -1.20 0.17 1.28
C -1.16 0.06 -0.11
N -2.20 0.05 -1.03
C -1.60 -0.07 -2.15
F -2.17 -0.12 -3.33
N -0.24 -0.15 -2.10
C 0.08 -0.06 -0.75
C 1.29 -0.08 -0.08
H 3.12 -0.07 1.53
H 0.02 0.23 3.05
H -2.14 0.26 1.80
H 0.38 -0.24 -2.88
H 2.24 -0.18 -0.59

## Oc1ccc2nc(S)[nH]c2c1

| conformer | shape | relative energy (eV) |
| --- | --- | --- |
| 1 | H12-O1-C2-C3 0°; N6-C7-S8-H15 0° | 0.000 |
| 2 | H12-O1-C2-C3 180°; N6-C7-S8-H15 1° | 0.022 |
| 3 | H12-O1-C2-C3 0°; N6-C7-S8-H15 178° | 0.064 |
| 4 | H12-O1-C2-C3 -180°; N6-C7-S8-H15 179° | 0.088 |

17
Oc1ccc2nc(S)[nH]c2c1 conformer 1, 0.000 eV
O 0.49 -1.30 -3.13
C 0.46 -0.66 -1.91
C 1.41 0.31 -1.57
C 1.37 0.95 -0.34
C 0.36 0.60 0.55
N 0.10 1.08 1.83
C -0.95 0.41 2.21
S -1.78 0.56 3.74
N -1.41 -0.48 1.27
C -0.57 -0.38 0.18
C -0.56 -1.03 -1.04
H 1.23 -0.96 -3.63
H 2.18 0.56 -2.29
H 2.10 1.70 -0.08
H -0.93 1.51 4.17
H -2.21 -1.09 1.37
H -1.28 -1.78 -1.33

17
Oc1ccc2nc(S)[nH]c2c1 conformer 2, 0.022 eV
O 2.58 -1.42 1.80
C 1.47 -0.87 1.22
C 0.34 -0.75 2.05
C -0.84 -0.20 1.57
C -0.88 0.23 0.24
N -1.93 0.80 -0.48
C -1.43 0.99 -1.66
S -2.27 1.68 -3.03
N -0.12 0.59 -1.79
C 0.26 0.09 -0.56
C 1.45 -0.45 -0.10
H 3.28 -1.46 1.15
H 0.42 -1.09 3.07
H -1.71 -0.10 2.21
H -3.39 1.87 -2.33
H 0.44 0.65 -2.62
H 2.33 -0.55 -0.73

17
Oc1ccc2nc(S)[nH]c2c1 conformer 3, 0.064 eV
O -2.08 2.01 -1.73
C -1.42 1.20 -0.85
C -1.99 0.84 0.38
C -1.32 0.01 1.27
C -0.06 -0.45 0.91
N 0.82 -1.28 1.60
C 1.85 -1.40 0.81
S 3.24 -2.36 1.23
N 1.72 -0.70 -0.37
C 0.49 -0.08 -0.33
C -0.16 0.75 -1.23
H -2.93 2.25 -1.35
H -2.97 1.22 0.63
H -1.76 -0.27 2.22
H 3.91 -2.14 0.09
H 2.40 -0.65 -1.11
H 0.25 1.04 -2.18

17
Oc1ccc2nc(S)[nH]c2c1 conformer 4, 0.088 eV
O -1.49 2.70 1.45
C -0.71 1.73 0.88
C 0.65 2.04 0.75
C 1.54 1.14 0.18
C 1.04 -0.09 -0.25
N 1.70 -1.16 -0.84
C 0.77 -2.05 -1.03
S 1.10 -3.60 -1.77
N -0.47 -1.65 -0.62
C -0.32 -0.38 -0.10
C -1.23 0.52 0.46
H -2.40 2.38 1.50
H 0.99 3.01 1.09
H 2.58 1.37 0.08
H -0.15 -4.06 -1.69
H -1.32 -2.18 -0.67
H -2.28 0.28 0.57

## Oc1ccc2nc[nH]c2c1

| conformer | shape | relative energy (eV) |
| --- | --- | --- |
| 1 | H11-O1-C2-C3 1° | 0.000 |
| 2 | H11-O1-C2-C3 -179° | 0.020 |

16
Oc1ccc2nc[nH]c2c1 conformer 1, 0.000 eV
O 2.53 0.28 1.77
C 1.48 0.29 0.89
C 1.43 1.22 -0.17
C 0.37 1.23 -1.06
C -0.65 0.30 -0.87
N -1.82 0.10 -1.61
C -2.41 -0.89 -1.00
N -1.73 -1.36 0.09
C -0.58 -0.61 0.19
C 0.48 -0.64 1.10
H 3.14 0.98 1.53
H 2.24 1.92 -0.29
H 0.33 1.94 -1.87
H -3.35 -1.32 -1.30
H -2.01 -2.12 0.68
H 0.54 -1.33 1.92

16
Oc1ccc2nc[nH]c2c1 conformer 2, 0.020 eV
O -0.55 2.42 1.90
C -0.36 1.27 1.19
C -0.71 0.08 1.84
C -0.56 -1.15 1.21
C -0.06 -1.17 -0.09
N 0.18 -2.24 -0.94
C 0.65 -1.70 -2.03
N 0.74 -0.33 -1.96
C 0.29 0.04 -0.72
C 0.15 1.28 -0.10
H -0.29 3.17 1.36
H -1.09 0.14 2.84
H -0.83 -2.07 1.71
H 0.95 -2.24 -2.91
H 1.07 0.27 -2.69
H 0.41 2.21 -0.60